Geometry and vibrations, computed (isolated molecules, Å, at the energy minimum)

**C[Si](C)(C)/C=C\C(=O)CBr, C7H13BrOSi**

23
C7H13BrOSi
H -1.8506 3.6844 0.5898
C -0.6148 1.5766 -0.7873
C 0.4516 -2.4941 -1.5657
H 2.3182 -1.8363 0.9343
H -0.7823 3.5879 2.0278
H 1.1721 -2.1908 -2.3272
H -0.6822 -2.7187 1.4244
C -1.0100 -1.7753 0.9830
C -0.8644 3.4198 0.9612
C -0.3377 0.3293 -1.2033
C -0.5067 1.9892 0.6284
C 1.9361 -0.8952 0.5335
H -1.1655 -1.0572 1.7846
H 2.6511 -0.5392 -0.2097
H 1.8881 -0.1706 1.3428
H -0.9387 2.3412 -1.4846
H -0.4992 -2.6882 -2.0655
H -1.9645 -1.9581 0.4872
H -0.4777 0.1674 -2.2706
O -0.1733 1.2292 1.5160
H 0.7986 -3.4363 -1.1389
Si 0.2655 -1.1831 -0.2418
Br 0.3864 4.6180 0.0814

Vibrational wavenumbers, cm⁻¹: 19, 42, 95, 102, 112, 130, 134, 159, 175, 189, 216, 221, 230, 316, 352, 443, 551, 587, 651, 672, 686, 687, 703, 711, 773, 778, 804, 857, 871, 875, 884, 928, 1019, 1095, 1201, 1224, 1243, 1284, 1286, 1294, 1408, 1455, 1462, 1465, 1465, 1466, 1475, 1483, 1622, 1742, 3023, 3030, 3031, 3101, 3104, 3105, 3105, 3106, 3109, 3143, 3144, 3156, 3191
Zero-point energy: 114.4 kcal/mol
Entropy at 298.15 K (vibrations below 60 cm^-1 counted as 60): 502.4 J/(mol K)
Rotational constants (GHz): 1.911, 0.306, 0.297

**O=C(/C=C/c1ccc([N+](=O)[O-])cc1)C[C@@H]1CO1, C12H11NO4**

28
C12H11NO4
H 2.9853 3.3272 0.5299
H 2.1786 2.3248 -0.6915
C 4.3108 0.7221 -0.1856
C -1.8194 -2.3386 -1.2741
N -4.1162 -3.1453 -0.9478
H 0.9211 0.4543 -0.5174
C 1.1874 2.4998 1.2317
H -0.7929 1.7767 1.6637
O -3.8650 -4.0477 -1.7327
C -3.0546 -2.1698 -0.6721
C 3.3067 1.2347 0.7423
H 0.1497 -1.5204 -1.4608
H -1.6529 -3.1786 -1.9294
C -3.3263 -1.1074 0.1797
C -0.8261 -1.4070 -1.0087
C 0.0361 0.6162 0.0857
C -1.0597 -0.3246 -0.1542
H 3.4817 1.0987 1.8040
O -5.1855 -2.9946 -0.3754
O 1.1420 3.3121 2.1379
H -2.5318 0.6483 1.0857
C 0.0438 1.5983 1.0007
H 4.3988 1.1774 -1.1641
C -2.3241 -0.1869 0.4329
C 2.4325 2.4031 0.3660
H 5.1972 0.2345 0.1965
O 3.0886 0.0082 0.0356
H -4.3057 -1.0159 0.6215

Vibrational wavenumbers, cm⁻¹: 18, 36, 48, 54, 59, 101, 121, 152, 174, 198, 238, 315, 327, 351, 407, 416, 442, 478, 496, 529, 573, 640, 670, 678, 704, 762, 797, 835, 840, 847, 870, 875, 883, 907, 959, 972, 986, 998, 1016, 1033, 1098, 1112, 1122, 1134, 1162, 1172, 1201, 1207, 1236, 1280, 1288, 1304, 1317, 1336, 1347, 1370, 1384, 1444, 1446, 1470, 1534, 1535, 1583, 1645, 1649, 1682, 1720, 3060, 3116, 3120, 3142, 3177, 3184, 3191, 3204, 3214, 3236, 3236
Zero-point energy: 133.6 kcal/mol
Entropy at 298.15 K (vibrations below 60 cm^-1 counted as 60): 530.5 J/(mol K)
Rotational constants (GHz): 1.147, 0.179, 0.157

**O=C(/C=C\c1ccc([N+](=O)[O-])cc1)C[C@@H]1CO1, C12H11NO4**

28
C12H11NO4
H 2.7811 4.8770 0.3902
O -1.4730 -6.0889 -0.4671
C -1.2633 -3.7941 -0.5100
C 0.4093 1.0585 0.8137
O -2.3341 -5.0190 -2.1426
O -0.4727 1.3553 -1.3969
H 0.4037 -2.6067 2.1523
C -1.1160 -1.4111 -0.6335
C -0.3908 -1.3927 0.5651
C 0.7852 4.0690 -0.0497
C 1.7177 5.0515 0.4951
C -0.5625 -3.8171 0.6857
H -0.3664 -4.7568 1.1766
C 0.1179 -0.1899 1.2331
C -1.5517 -2.6129 -1.1737
O 1.0410 4.1308 1.3572
C 1.2735 2.8330 -0.7579
C -0.1391 -2.6106 1.2167
H -2.1134 -2.6420 -2.0939
H 1.3172 3.0180 -1.8300
H 2.2681 2.5856 -0.3850
H 1.4092 6.0828 0.6006
H -0.2076 4.4064 -0.3266
C 0.3173 1.6751 -0.5294
H 0.8514 1.7177 1.5516
N -1.7259 -5.0639 -1.0838
H 0.3638 -0.3714 2.2745
H -1.3401 -0.4835 -1.1323

Vibrational wavenumbers, cm⁻¹: 12, 23, 39, 55, 70, 86, 118, 151, 186, 236, 257, 297, 351, 364, 379, 421, 454, 489, 517, 542, 618, 636, 663, 700, 742, 768, 791, 794, 818, 855, 868, 878, 894, 910, 949, 966, 988, 1020, 1026, 1036, 1084, 1103, 1127, 1134, 1160, 1168, 1184, 1203, 1209, 1265, 1280, 1287, 1308, 1345, 1356, 1385, 1437, 1444, 1465, 1477, 1533, 1534, 1581, 1641, 1646, 1663, 1742, 3058, 3116, 3123, 3138, 3142, 3170, 3186, 3214, 3232, 3238, 3251
Zero-point energy: 133.8 kcal/mol
Entropy at 298.15 K (vibrations below 60 cm^-1 counted as 60): 526.5 J/(mol K)
Rotational constants (GHz): 1.808, 0.157, 0.147

**COC[C@@H]1C=C1C=O, C6H8O2**

16
C6H8O2
C 1.3564 -0.3309 1.3795
C 0.3099 -0.8328 0.4296
H -3.2466 0.2612 -1.8873
C 0.1635 -0.4672 1.8831
H -2.1193 1.6100 -1.6221
H 0.3091 -1.8876 0.1709
O -1.6253 -0.2198 -0.7830
H -1.7108 0.3256 -2.7804
H -0.5116 -0.4070 2.7160
O 3.5919 -0.0249 0.7129
H 3.0084 0.3495 2.6061
C -2.1981 0.5370 -1.8236
C -0.2492 0.0615 -0.6374
C 2.7543 0.0254 1.5850
H -0.1014 1.1133 -0.3609
H 0.2690 -0.1133 -1.5884

Vibrational wavenumbers, cm⁻¹: 59, 64, 97, 139, 176, 229, 275, 352, 457, 501, 577, 740, 760, 886, 987, 998, 1002, 1068, 1096, 1118, 1170, 1188, 1232, 1249, 1273, 1376, 1405, 1431, 1481, 1500, 1511, 1524, 1725, 1778, 2970, 2975, 2994, 3015, 3049, 3112, 3141, 3287
Zero-point energy: 80.0 kcal/mol
Entropy at 298.15 K (vibrations below 60 cm^-1 counted as 60): 394.4 J/(mol K)
Rotational constants (GHz): 5.421, 0.915, 0.821

**NS(=O)(=O)C#C[C@@]1(/C=N/O)CCC[C@H]1/C=C/c1nnon1, C11H13N5O4S**

34
C11H13N5O4S
S 3.3758 -0.6093 0.6371
C -1.1637 1.0122 2.8977
H -2.3218 -0.2694 -0.8103
C -1.3368 -0.6625 -0.5460
N 0.1973 1.1841 4.5321
H -0.1244 -0.7617 1.2758
H -1.6288 1.5861 -2.3447
C -1.2754 -2.1808 -0.8189
O -0.9810 1.8449 4.8231
C -1.6480 0.6279 1.5848
C -0.6762 1.3877 -1.8565
N -1.8255 1.7217 3.7651
C 2.0665 -0.3694 -0.4436
N 3.0962 0.4243 1.8517
C -0.3240 -0.0385 -1.5719
C 1.0237 -0.1781 -1.0231
C -0.6116 -2.3572 -2.2015
O -0.4712 3.5712 -1.8651
H 0.2667 -0.8315 -3.5282
H 0.2058 4.1968 -1.5976
N 0.0942 2.3409 -1.5180
C -1.0014 -0.2841 0.8540
N 0.0966 0.6870 3.3848
H -2.2765 -2.6058 -0.7852
H 3.2252 1.3905 1.5896
H -2.5392 1.1286 1.2324
C -0.5275 -0.9510 -2.7943
H 2.2429 0.2491 2.3697
O 4.5637 -0.1848 -0.0109
H 0.3909 -2.7642 -2.0827
H -1.4732 -0.6727 -3.2650
H -0.6894 -2.6761 -0.0458
H -1.1666 -3.0346 -2.8464
O 3.2167 -1.9210 1.1580

Vibrational wavenumbers, cm⁻¹: 22, 26, 32, 38, 56, 68, 73, 97, 109, 116, 130, 153, 177, 220, 261, 298, 306, 319, 336, 366, 375, 405, 414, 422, 467, 471, 497, 505, 527, 544, 586, 614, 644, 657, 672, 715, 731, 746, 791, 825, 844, 857, 888, 908, 926, 939, 945, 976, 997, 1013, 1036, 1042, 1050, 1072, 1088, 1104, 1120, 1137, 1159, 1205, 1216, 1239, 1260, 1285, 1294, 1313, 1319, 1331, 1341, 1351, 1362, 1378, 1439, 1442, 1470, 1493, 1496, 1518, 1572, 1604, 1699, 1719, 2264, 3042, 3046, 3066, 3076, 3108, 3112, 3119, 3131, 3169, 3198, 3501, 3634, 3840
Zero-point energy: 158.1 kcal/mol
Entropy at 298.15 K (vibrations below 60 cm^-1 counted as 60): 625.7 J/(mol K)
Rotational constants (GHz): 0.281, 0.232, 0.174

**NS(=O)(=O)C#C[C@@]1(/C=N\O)CCC[C@H]1/C=C/c1nnon1, C11H13N5O4S**

34
C11H13N5O4S
C -1.8609 -1.3783 2.4087
C 0.6134 -0.0308 -1.4100
S -1.2324 3.3991 0.5128
C -0.5266 2.1886 -0.4651
H -1.3620 -0.3111 -2.4358
C -0.0022 1.2128 -0.9472
N -2.0920 -0.1304 2.9749
O 1.0657 -2.3748 -2.7563
N -2.6406 -2.2770 2.9379
C -0.0047 -0.7150 0.9783
C 2.3924 -0.4479 0.1890
N -0.2151 -1.8335 -2.9438
H -3.3673 3.1334 1.0403
C 1.9959 0.2684 -2.0839
H -0.9462 -2.6112 0.8915
O -3.3747 -1.5984 3.8574
H 2.1308 1.3471 -2.1297
H 3.9844 0.1879 -1.1749
H -2.3493 2.1498 2.0053
C 0.9683 -0.8953 -0.1356
C 3.0547 -0.3773 -1.1822
O -1.7397 4.4353 -0.3155
N -2.5121 2.6061 1.1183
H 2.3646 0.5416 0.6534
H 0.0099 0.2402 1.4912
H 1.0294 -3.1656 -3.2993
C -0.8958 -1.6361 1.3567
H 2.8869 -1.1307 0.8782
O -0.2804 3.6542 1.5389
H 3.2726 -1.3853 -1.5339
H 2.0230 -0.1192 -3.0978
H 0.9798 -1.9365 -0.4554
N -2.9920 -0.2682 3.8369
C -0.3777 -0.7418 -2.3035

Vibrational wavenumbers, cm⁻¹: 21, 30, 36, 47, 57, 68, 96, 106, 117, 140, 142, 175, 209, 221, 236, 248, 274, 320, 331, 383, 395, 406, 424, 440, 464, 481, 503, 529, 551, 558, 574, 585, 618, 654, 657, 723, 741, 755, 779, 811, 845, 866, 872, 898, 919, 926, 941, 942, 970, 1014, 1038, 1049, 1052, 1057, 1071, 1089, 1109, 1151, 1167, 1200, 1206, 1226, 1263, 1279, 1318, 1322, 1333, 1335, 1344, 1353, 1355, 1385, 1389, 1429, 1472, 1493, 1495, 1513, 1569, 1589, 1699, 1718, 2263, 3037, 3067, 3081, 3092, 3110, 3120, 3144, 3166, 3184, 3194, 3529, 3666, 3837
Zero-point energy: 158.2 kcal/mol
Entropy at 298.15 K (vibrations below 60 cm^-1 counted as 60): 619.9 J/(mol K)
Rotational constants (GHz): 0.300, 0.227, 0.153